## Enthalpies of isomers of C13H19N3O3 (calculated, gas phase, 298.15 K, ±1.2 kJ/mol)

isomer                                   ΔH relative to the lowest isomer listed (kJ/mol)
N#CN1CCC(C#CO[C@@H]2O[C@H]2CN)(CCO)CC1   37.5
N#CN1CCC(C#CO[C@@H]2O[C@@H]2CN)(CCO)CC1  0.0